Computed reaction enthalpies from bond strengths (gas phase, 298.15 K, bond dissociation enthalpies in kcal/mol, from a machine-learned potential, ±0.6 kcal/mol):

CC(=O)CC=CCC#N + BrBr → N#CCC=CCBr + CC(=O)Br; broken C-C in CC(=O)CC=CCC#N 68.5, Br-Br in BrBr 46.0; formed C-Br in N#CCC=CCBr 56.2, C-Br in CC(=O)Br 69.3; ΔH 114.5 - 125.5 = -11.0 kcal/mol

CC(=O)Nc1cn[nH]c1 + N → CC(=O)NN + c1cn[nH]c1; broken N-C in CC(=O)Nc1cn[nH]c1 115.8, N-H in N 107.2; formed N-N in CC(=O)NN 76.7, C-H in c1cn[nH]c1 120.7; ΔH 223.0 - 197.4 = 25.6 kcal/mol

CC(=O)Nc1cc(C#N)cc(N)n1 + C → CC + N#Cc1cc(N)nc(NC=O)c1; broken C-C in CC(=O)Nc1cc(C#N)cc(N)n1 89.0, C-H in C 104.7; formed C-C in CC 90.0, C-H in N#Cc1cc(N)nc(NC=O)c1 94.6; ΔH 193.7 - 184.6 = 9.1 kcal/mol

N#CC(N)Cc1ccc(C(F)(F)F)cc1 + N → NC(N)Cc1ccc(C(F)(F)F)cc1 + C#N; broken C-C in N#CC(N)Cc1ccc(C(F)(F)F)cc1 112.0, N-H in N 107.2; formed C-N in NC(N)Cc1ccc(C(F)(F)F)cc1 83.1, C-H in C#N 126.3; ΔH 219.2 - 209.4 = 9.8 kcal/mol